**Tautomeric equilibria (calculated, isolated molecules, 298.15 K, machine-learned potential, ±3 kJ/mol)**

tautomer A,tautomer B,ΔH (A to B) (kJ/mol),ΔG (A to B) (kJ/mol),B at equilibrium (%)
O=C(CC(F)(F)F)C1=CC=CC(=S)C1,O=C(CC(F)(F)F)c1cccc(S)c1,-101,-100,>99
OC(=CC(F)(F)F)C1=CC=CC(=S)C1,O=C(CC(F)(F)F)c1cccc(S)c1,-132,-133,>99
OC(=CC(F)(F)F)c1cccc(S)c1,O=C(CC(F)(F)F)c1cccc(S)c1,-37,-36,>99
OC(=CC1CC1)c1cccc(C(F)(F)F)c1,O=C(CC1CC1)c1cccc(C(F)(F)F)c1,-34,-35,>99
OC(=CC1CC1)c1cccc(F)c1,O=C(CC1CC1)c1cccc(F)c1,-35,-36,>99
OC(=CC1CC1)C1=CC=CC(=S)C1,O=C(CC1CC1)c1cccc(S)c1,-128,-129,>99
OC(=CC1CC1)c1cccc(S)c1,O=C(CC1CC1)c1cccc(S)c1,-36,-37,>99
O=C(CC1CC1)C1=CC=CC(=S)C1,O=C(CC1CC1)c1cccc(S)c1,-101,-101,>99
O=[N+]([O-])c1cccc(C(O)=CC2CC2)c1,O=C(CC1CC1)c1cccc([N+](=O)[O-])c1,-33,-34,>99
OC(=CC1CC1)c1ccccc1,O=C(CC1CC1)c1ccccc1,-37,-38,>99
OCC=C(O)c1cccc(Br)c1,O=C(CCO)c1cccc(Br)c1,-41,-42,>99
O=[N+]([O-])c1cccc(C(O)=CCO)c1,O=C(CCO)c1cccc([N+](=O)[O-])c1,-41,-42,>99
OCc1cccc(C(O)=CCc2ccccc2)c1,O=C(CCc1ccccc1)c1cccc(CO)c1,-52,-49,>99
OC(=CCc1ccccc1)c1cccc(Cl)c1,O=C(CCc1ccccc1)c1cccc(Cl)c1,-44,-43,>99
OC(=CCc1ccccc1)c1cccc(F)c1,O=C(CCc1ccccc1)c1cccc(F)c1,-42,-41,>99
OC(=CCc1ccccc1)c1cccc(S)c1,O=C(CCc1ccccc1)c1cccc(S)c1,-50,-48,>99
O=C(CCc1ccccc1)C1=CC=CC(=S)C1,O=C(CCc1ccccc1)c1cccc(S)c1,-100,-100,>99
OC(=CCc1ccccc1)C1=CC=CC(=S)C1,O=C(CCc1ccccc1)c1cccc(S)c1,-137,-136,>99